## Bond dissociation enthalpy by substituent, computed (gas phase, 298.15 K, ±0.02 eV)

| substituent | molecule | product | bond dissociation enthalpy (eV) |
| --- | --- | --- | --- |
| fluoro | OC(CF)CBr | O[CH]CBr + [CH2]F | 3.677 |
| benzyl | OC(CBr)CCc1ccccc1 | O[CH]CBr + [CH2]Cc1ccccc1 | 3.691 |
| cyclopropyl | OC(CBr)CC1CC1 | O[CH]CBr + [CH2]C1CC1 | 3.519 |
| mercapto | OC(CS)CBr | O[CH]CBr + [CH2]S | 3.386 |
| bromo | OC(CBr)CBr | O[CH]CBr + [CH2]Br | 3.621 |

| substituent | molecule | product | bond dissociation enthalpy (eV) |
| --- | --- | --- | --- |
| 2-hydroxyethyl | NC(=O)c1ccc(CCO)cc1 | NC(=O)c1c[c]c(CCO)cc1 + [H] | 4.888 |
| ethyl | CCc1ccc(C(N)=O)cc1 | CCc1[c]cc(C(N)=O)cc1 + [H] | 4.887 |
| amino | NC(=O)c1ccc(N)cc1 | NC(=O)c1c[c]c(N)cc1 + [H] | 4.919 |
| methylsulfonyl | CS(=O)(=O)c1ccc(C(N)=O)cc1 | CS(=O)(=O)c1[c]cc(C(N)=O)cc1 + [H] | 4.963 |
| trifluoromethyl | NC(=O)c1ccc(C(F)(F)F)cc1 | NC(=O)c1c[c]c(C(F)(F)F)cc1 + [H] | 4.956 |

| substituent | molecule | product | bond dissociation enthalpy (eV) |
| --- | --- | --- | --- |
| fluoro | CS(=O)(=O)N1CCC(F)CC1=O | CS(=O)(=O)N1CCC(F)[CH]C1=O + [H] | 4.151 |
| ethynyl | C#CC1CCN(S(C)(=O)=O)C(=O)C1 | C#CC1[CH]C(=O)N(S(C)(=O)=O)CC1 + [H] | 4.096 |
| amino | CS(=O)(=O)N1CCC(N)CC1=O | CS(=O)(=O)N1CCC(N)[CH]C1=O + [H] | 4.095 |
| aminomethyl | CS(=O)(=O)N1CCC(CN)CC1=O | CS(=O)(=O)N1CCC(CN)[CH]C1=O + [H] | 4.044 |
| carboxy | CS(=O)(=O)N1CCC(C(=O)O)CC1=O | CS(=O)(=O)N1CCC(C(=O)O)[CH]C1=O + [H] | 4.094 |